Computed enthalpies of isomers (isolated molecules, 298.15 K, from a machine-learned potential, ±0.009 eV)

C5H6BrF3O

isomer: ΔH relative to the lowest isomer listed (eV)
FC(F)(F)[C@H]1C[C@H](Br)CO1: 0.000
FC(F)(F)[C@H]1C[C@@H](Br)CO1: 0.027

C8H12ClNO2

C=C[C@H](CCl)O/C=C/NC(C)=O: 0.188
C=C[C@H](CCl)O/C=C\NC(C)=O: 0.000

C12H16O3

OCC[C@]1(CO)C[C@@H]1Oc1ccccc1: 0.000
OCC[C@]1(CO)C[C@H]1Oc1ccccc1: 0.030

C6H6ClNO2

N#CC[C@H]1COC(=O)[C@@H]1Cl: 0.000
N#CC[C@H]1COC(=O)[C@H]1Cl: 0.018